Reaction thermochemistry (calculated, gas phase, 298.15 K, ±0.03 eV)

reaction: ΔH (eV)
NC(=O)c1ccc(C2CC2)nc1 + hydrogen, [H][H] → CCCc1ccc(C(N)=O)cn1: -1.473
NC(=O)c1ccc(C2CC2)nc1 + chlorine, ClCl → NC(=O)c1cnc(C2CC2)c(Cl)c1 + hydrogen chloride, Cl: -1.203
NC(=O)c1ccc(C2CC2)nc1 + chlorine, ClCl → NC(=O)c1ccc(C2(Cl)CC2)nc1 + hydrogen chloride, Cl: -1.203
NC(=O)c1ccc(C2CC2)nc1 + nitric acid, O[N+](=O)[O-] → NC(=O)c1ccc(C2CC2)nc1[N+](=O)[O-] + water, O: -1.130
NC(=O)c1ccc(C2CC2)nc1 + hydrogen, [H][H] → CC(C)c1ccc(C(N)=O)cn1: -1.500
NC(=O)c1ccc(C2CC2)nc1 + nitric acid, O[N+](=O)[O-] → NC(=O)c1cnc(C2CC2)cc1[N+](=O)[O-] + water, O: -0.995
NC(=O)c1ccc(C2CC2)nc1 + chlorine, ClCl → NC(=O)c1ccc(C2CC2Cl)nc1 + hydrogen chloride, Cl: -1.220
NC(=O)c1ccc(C2CC2)nc1 + chlorine, ClCl → NC(=O)c1ccc(C2CC2)nc1Cl + hydrogen chloride, Cl: -1.270
NC(=O)c1ccc(C=O)nc1 + hydrogen, [H][H] → NC(=O)c1ccc(CO)nc1: -0.789
NC(=O)c1ccc(C=O)nc1 + methane, C → Cc1ccc(C=O)nc1 + formamide, NC=O: 0.278
NC(=O)c1ccc(C=O)nc1 + water, O → ammonia, N + O=Cc1ccc(C(=O)O)cn1: 0.020
NC(=O)c1ccc(C=O)nc1 + nitric acid, O[N+](=O)[O-] → NC(=O)c1cnc(C=O)c([N+](=O)[O-])c1 + water, O: -0.838
NC(=O)c1ccc(C=O)nc1 + water, O → NC(=O)c1ccc(C(O)O)nc1: -0.277
NC(=O)c1ccc(C=O)nc1 + nitric acid, O[N+](=O)[O-] → NC(=O)c1ccc(C=O)nc1[N+](=O)[O-] + water, O: -1.037
NC(=O)c1ccc(C=O)nc1 + hydrogen peroxide, OO → NC(=O)c1ccc(C(=O)O)nc1 + water, O: -3.801
NC(=O)c1ccc(CO)nc1 + chlorine, ClCl → NC(=O)c1ccc(CO)nc1Cl + hydrogen chloride, Cl: -1.232
NC(=O)c1ccc(CO)nc1 + chlorine, ClCl → NC(=O)c1cnc(CO)cc1Cl + hydrogen chloride, Cl: -1.137
NC(=O)c1ccc(CO)nc1 → NC(=O)c1ccc(C=O)nc1 + hydrogen, [H][H]: 0.789
NC(=O)c1ccc(CO)nc1 + nitric acid, O[N+](=O)[O-] → NC(=O)c1cnc(CO)cc1[N+](=O)[O-] + water, O: -0.949
NC(=O)c1ccc(CO)nc1 + water, O → ammonia, N + O=C(O)c1ccc(CO)nc1: 0.007
NC(=O)c1ccc(CO)nc1 + chlorine, ClCl → NC(=O)c1ccc(C(O)Cl)nc1 + hydrogen chloride, Cl: -1.432
NC(=O)c1ccc(CO)nc1 + methane, C → Cc1ccc(CO)nc1 + formamide, NC=O: 0.323
NC(=O)c1ccc(Cc2ccccc2)cn1 + methane, C → Cc1ccc(Cc2ccccc2)cn1 + formamide, NC=O: 0.490
NC(=O)c1ccc(Cc2ccccc2)cn1 + nitric acid, O[N+](=O)[O-] → NC(=O)c1cc([N+](=O)[O-])c(Cc2ccccc2)cn1 + water, O: -1.116
NC(=O)c1ccc(Cc2ccccc2)cn1 + chlorine, ClCl → NC(=O)c1ccc(C(Cl)c2ccccc2)cn1 + hydrogen chloride, Cl: -1.172
NC(=O)c1ccc(Cc2ccccc2)cn1 + chlorine, ClCl → NC(=O)c1ncc(Cc2ccccc2)cc1Cl + hydrogen chloride, Cl: -0.983
NC(=O)c1ccc(Cc2ccccc2)cn1 + chlorine, ClCl → NC(=O)c1ccc(Cc2ccccc2)c(Cl)n1 + hydrogen chloride, Cl: -1.357
NC(=O)c1ccc(Cc2ccccc2)cn1 + methane, C → Cc1ccc(C(N)=O)nc1 + toluene, Cc1ccccc1: 0.109
NC(=O)c1ccc(Cc2ccccc2)cn1 + nitric acid, O[N+](=O)[O-] → NC(=O)c1ccc(Cc2ccccc2)c([N+](=O)[O-])n1 + water, O: -1.180
NC(=O)c1ccc(Cc2ccccc2)cn1 + water, O → ammonia, N + O=C(O)c1ccc(Cc2ccccc2)cn1: 0.144